Bonds broken and formed, computed (isolated molecules, 298.15 K, bond dissociation enthalpies in kcal/mol, machine-learned potential, ±0.6 kcal/mol):

CC(=O)NC(N)C(=O)OCN(C)C + N (ammonia) → CC(=O)NC(N)C(=O)OCN + CNC (dimethylamine): ΔH 5.0 kcal/mol
  broken: C-N in CC(=O)NC(N)C(=O)OCN(C)C 83.0, N-H in N (ammonia) 107.2
  formed: C-N in CC(=O)NC(N)C(=O)OCN 91.4, N-H in CNC (dimethylamine) 93.8